## Bond dissociation enthalpies of C#CCSc1nc(CC(CC)C2CCC2)no1 (calculated, isolated molecules, 298.15 K, machine-learned potential, ±3 kJ/mol)

bond  radicals formed                                         bond dissociation enthalpy (kJ/mol)
C-C   [C]#C + [CH2]Sc1nc(CC(CC)C2CCC2)no1                     490
C-S   C#C[CH2] + CCC(Cc1noc([S])n1)C1CCC1                     252
C-S   C#CC[S] + CCC(Cc1n[c]on1)C1CCC1                         397
C-C   C#CCSc1n[c]no1 + [CH2]C(CC)C1CCC1                       474
C-C   C#CCSc1nc([CH2])no1 + CC[CH]C1CCC1                      337
C-C   C#CCSc1nc(C[CH]C2CCC2)no1 + ethyl radical ([CH2]C)      364
C-C   C#CCSc1nc(CC([CH2])C2CCC2)no1 + methyl radical ([CH3])  374
C-C   C#CCSc1nc(C[CH]CC)no1 + [CH]1CCC1                       377
C-H   [C]#CCSc1nc(CC(CC)C2CCC2)no1 + hydrogen atom ([H])      560
C-H   C#C[CH]Sc1nc(CC(CC)C2CCC2)no1 + hydrogen atom ([H])     355
C-H   C#CCSc1nc([CH]C(CC)C2CCC2)no1 + hydrogen atom ([H])     382
C-H   C#CCSc1nc(C[C](CC)C2CCC2)no1 + hydrogen atom ([H])      408
C-H   C#CCSc1nc(CC([CH]C)C2CCC2)no1 + hydrogen atom ([H])     413
C-H   C#CCSc1nc(CC(C[CH2])C2CCC2)no1 + hydrogen atom ([H])    423
C-H   C#CCSc1nc(CC(CC)[C]2CCC2)no1 + hydrogen atom ([H])      412
C-H   C#CCSc1nc(CC(CC)C2[CH]CC2)no1 + hydrogen atom ([H])     421
C-H   C#CCSc1nc(CC(CC)C2C[CH]C2)no1 + hydrogen atom ([H])     420